Bond strengths (computed, isolated molecules, 298.15 K, ±1.9 kJ/mol)

**O=C1CC(CO)CO1**

| bond | radicals formed | bond dissociation enthalpy (kJ/mol) |
| --- | --- | --- |
| C-C | O=C1C[CH]CO1 + [CH2]O | 359 |
| C-H | O=C1CC([CH]O)CO1 + hydrogen atom, [H] | 398 |
| C-O | [CH2]C1COC(=O)C1 + hydroxyl radical, [OH] | 399 |
| C-H | O=C1[CH]C(CO)CO1 + hydrogen atom, [H] | 402 |
| C-H | O=C1CC(CO)[CH]O1 + hydrogen atom, [H] | 407 |
| C-H | O=C1C[C](CO)CO1 + hydrogen atom, [H] | 413 |
| O-H | [O]CC1COC(=O)C1 + hydrogen atom, [H] | 442 |

**O=C1CC(F)CO1**

| bond | radicals formed | bond dissociation enthalpy (kJ/mol) |
| --- | --- | --- |
| C-H | O=C1CC(F)[CH]O1 + hydrogen atom, [H] | 405 |
| C-H | O=C1[CH]C(F)CO1 + hydrogen atom, [H] | 411 |
| C-H | O=C1C[C](F)CO1 + hydrogen atom, [H] | 423 |
| C-F | O=C1C[CH]CO1 + fluorine atom, [F] | 469 |

**O=C1CC(O)CO1**

| bond | radicals formed | bond dissociation enthalpy (kJ/mol) |
| --- | --- | --- |
| C-O | O=C1C[CH]CO1 + hydroxyl radical, [OH] | 392 |
| C-H | O=C1C[C](O)CO1 + hydrogen atom, [H] | 401 |
| C-H | O=C1CC(O)[CH]O1 + hydrogen atom, [H] | 406 |
| C-H | O=C1[CH]C(O)CO1 + hydrogen atom, [H] | 408 |
| O-H | [O]C1COC(=O)C1 + hydrogen atom, [H] | 446 |

**O=C1CC(S)CO1**

| bond | radicals formed | bond dissociation enthalpy (kJ/mol) |
| --- | --- | --- |
| C-S | O=C1C[CH]CO1 + sulfanyl radical, [SH] | 302 |
| S-H | O=C1CC([S])CO1 + hydrogen atom, [H] | 368 |
| C-H | O=C1C[C](S)CO1 + hydrogen atom, [H] | 389 |
| C-H | O=C1[CH]C(S)CO1 + hydrogen atom, [H] | 396 |
| C-H | O=C1CC(S)[CH]O1 + hydrogen atom, [H] | 401 |

**O=C1CC(c2ccc(C(F)(F)F)cc2)CO1**

| bond | radicals formed | bond dissociation enthalpy (kJ/mol) |
| --- | --- | --- |
| C-H | O=C1C[C](c2ccc(C(F)(F)F)cc2)CO1 + hydrogen atom, [H] | 358 |
| C-H | O=C1[CH]C(c2ccc(C(F)(F)F)cc2)CO1 + hydrogen atom, [H] | 400 |
| C-H | O=C1CC(c2ccc(C(F)(F)F)cc2)[CH]O1 + hydrogen atom, [H] | 405 |
| C-C | O=C1C[CH]CO1 + FC(F)(F)c1cc[c]cc1 | 422 |
| C-C | O=C1CC(c2cc[c]cc2)CO1 + F[C](F)F | 462 |
| C-H | O=C1CC(c2[c]cc(C(F)(F)F)cc2)CO1 + hydrogen atom, [H] | 471 |
| C-H | O=C1CC(c2c[c]c(C(F)(F)F)cc2)CO1 + hydrogen atom, [H] | 478 |
| C-F | O=C1CC(c2ccc([C](F)F)cc2)CO1 + fluorine atom, [F] | 498 |

**O=C1CC(c2ccc(Cl)cc2)CO1**

| bond | radicals formed | bond dissociation enthalpy (kJ/mol) |
| --- | --- | --- |
| C-H | O=C1C[C](c2ccc(Cl)cc2)CO1 + hydrogen atom, [H] | 357 |
| C-H | O=C1[CH]C(c2ccc(Cl)cc2)CO1 + hydrogen atom, [H] | 400 |
| C-H | O=C1CC(c2ccc(Cl)cc2)[CH]O1 + hydrogen atom, [H] | 405 |
| C-Cl | O=C1CC(c2cc[c]cc2)CO1 + chlorine atom, [Cl] | 406 |
| C-C | O=C1C[CH]CO1 + Clc1cc[c]cc1 | 424 |
| C-H | O=C1CC(c2[c]cc(Cl)cc2)CO1 + hydrogen atom, [H] | 469 |
| C-H | O=C1CC(c2c[c]c(Cl)cc2)CO1 + hydrogen atom, [H] | 480 |